## Isomers (calculated, isolated molecules, 298.15 K)

### C7H13ClSi (±0.8 kJ/mol)

isomer: relative enthalpy (kJ/mol)
- [SiH3][C@H]1CCC=C[C@@H]1CCl: 0
- [SiH3][C@H]1CCC=C[C@H]1CCl: 3

### C10H18O2 (±0.9 kJ/mol)

- C=C[C@H](COC)C[C@@H](C=C)OC: 0
- C=C[C@H](COC)C[C@H](C=C)OC: 2

### C13H20N2O5S (±4 kJ/mol)

- CC(=O)NC#C[C@]1(S(C)(=O)=O)NCO[C@](C)(C(C)=O)[C@H]1C: 0
- O=C(O[C@H]1C[C@@H]2CCS[C@H]2[C@H]([N+](=O)[O-])O1)C1CCNCC1: 26